Geometry and vibrations (calculated, isolated molecules, Å, at the energy minimum)

CC(C)c1ccc(-c2ccc(Cl)cc2)o1, C13H13ClO:

Frequencies (harmonic, cm-1): 27, 37, 68, 77, 125, 190, 197, 234, 237, 271, 298, 328, 344, 404, 411, 430, 502, 512, 541, 623, 641, 662, 700, 724, 748, 797, 836, 845, 856, 895, 936, 938, 964, 976, 982, 983, 1032, 1039, 1077, 1106, 1121, 1125, 1146, 1180, 1198, 1237, 1242, 1298, 1318, 1329, 1344, 1360, 1394, 1407, 1422, 1441, 1497, 1498, 1509, 1518, 1524, 1592, 1617, 1638, 1658, 3023, 3036, 3039, 3111, 3116, 3124, 3129, 3191, 3203, 3213, 3217, 3256, 3270
Zero-point energy: 592.9 kJ/mol
Entropy at 298.15 K (vibrations below 60 cm^-1 counted as 60): 491.8 J/(mol K)
Rotational constants (GHz): 1.833, 0.203, 0.186

28
CC(C)c1ccc(-c2ccc(Cl)cc2)o1
C -3.27 0.58 0.59
C -2.78 0.01 -0.74
C -3.77 -1.01 -1.30
C -1.43 -0.61 -0.59
C -0.94 -1.86 -0.75
C 0.45 -1.80 -0.43
C 0.72 -0.51 -0.11
C 1.93 0.20 0.28
C 3.11 -0.51 0.52
C 4.27 0.16 0.89
C 4.26 1.54 1.02
Cl 5.70 2.37 1.48
C 3.09 2.26 0.79
C 1.93 1.59 0.42
O -0.43 0.23 -0.20
H -2.55 1.29 1.00
H -4.22 1.09 0.45
H -3.41 -0.23 1.31
H -2.69 0.83 -1.45
H -4.74 -0.54 -1.45
H -3.90 -1.84 -0.60
H -3.44 -1.41 -2.25
H -1.50 -2.73 -1.05
H 1.16 -2.61 -0.46
H 3.12 -1.58 0.43
H 5.18 -0.39 1.07
H 3.10 3.34 0.90
H 1.03 2.15 0.24

CCC/C(O)=C/c1ccco1, C9H12O2:

Frequencies (harmonic, cm-1): 40, 58, 78, 117, 154, 204, 273, 325, 338, 362, 417, 537, 596, 600, 657, 693, 728, 756, 779, 808, 820, 876, 877, 897, 903, 918, 950, 1031, 1056, 1098, 1100, 1116, 1170, 1178, 1242, 1249, 1284, 1296, 1356, 1372, 1380, 1409, 1420, 1445, 1479, 1498, 1507, 1511, 1546, 1617, 1723, 3034, 3039, 3051, 3085, 3098, 3113, 3119, 3214, 3260, 3271, 3296, 3744
Zero-point energy: 509.4 kJ/mol
Entropy at 298.15 K (vibrations below 60 cm^-1 counted as 60): 431.2 J/(mol K)
Rotational constants (GHz): 2.814, 0.542, 0.513

23
CCC/C(O)=C/c1ccco1
C -0.19 1.01 -2.85
C 1.11 0.24 -2.74
C 1.74 0.34 -1.35
C 0.88 -0.25 -0.28
O 0.67 -1.58 -0.49
C 0.37 0.45 0.75
C -0.48 -0.06 1.80
C -1.09 0.54 2.86
C -1.81 -0.48 3.55
C -1.60 -1.63 2.87
O -0.79 -1.39 1.80
H -0.94 0.63 -2.15
H -0.04 2.07 -2.63
H -0.61 0.94 -3.85
H 1.83 0.61 -3.47
H 0.94 -0.81 -2.97
H 1.93 1.39 -1.10
H 2.70 -0.18 -1.34
H 0.11 -1.92 0.22
H 0.60 1.50 0.80
H -1.02 1.59 3.11
H -2.41 -0.37 4.44
H -1.92 -2.64 3.00

CS(=O)(=O)c1ccc2cnc(Cc3ccccc3)cc2c1, C17H15NO2S:

Frequencies (harmonic, cm-1): 19, 29, 34, 41, 72, 103, 113, 175, 192, 216, 246, 265, 268, 311, 316, 331, 372, 411, 416, 446, 461, 471, 492, 520, 534, 580, 602, 629, 632, 651, 668, 712, 738, 773, 786, 797, 806, 830, 847, 861, 875, 929, 932, 947, 956, 960, 968, 975, 982, 988, 989, 1006, 1019, 1050, 1099, 1100, 1151, 1164, 1172, 1185, 1199, 1199, 1201, 1233, 1274, 1294, 1311, 1332, 1351, 1362, 1365, 1376, 1382, 1422, 1442, 1459, 1462, 1474, 1479, 1488, 1522, 1535, 1618, 1627, 1633, 1656, 1672, 3044, 3059, 3085, 3147, 3165, 3170, 3171, 3176, 3185, 3187, 3193, 3196, 3197, 3208, 3210
Zero-point energy: 741.5 kJ/mol
Entropy at 298.15 K (vibrations below 60 cm^-1 counted as 60): 567.9 J/(mol K)
Rotational constants (GHz): 0.485, 0.146, 0.120

36
CS(=O)(=O)c1ccc2cnc(Cc3ccccc3)cc2c1
C -1.00 -0.71 -5.02
S -2.21 -1.07 -3.78
O -1.93 -2.37 -3.25
O -3.50 -0.76 -4.33
C -1.86 0.13 -2.52
C -2.40 1.43 -2.65
C -2.12 2.36 -1.69
C -1.30 2.02 -0.59
C -0.97 2.95 0.43
N -0.22 2.68 1.47
C 0.28 1.41 1.59
C 1.14 1.20 2.81
C 1.69 -0.19 2.95
C 0.98 -1.17 3.64
C 1.47 -2.47 3.73
C 2.68 -2.81 3.13
C 3.39 -1.83 2.44
C 2.91 -0.53 2.35
C 0.03 0.43 0.66
C -0.78 0.72 -0.46
C -1.08 -0.24 -1.46
H -0.01 -0.88 -4.60
H -1.12 0.32 -5.35
H -1.19 -1.40 -5.83
H -3.04 1.66 -3.49
H -2.52 3.37 -1.76
H -1.36 3.97 0.37
H 0.54 1.47 3.68
H 1.95 1.93 2.77
H 0.04 -0.91 4.11
H 0.91 -3.22 4.27
H 3.05 -3.81 3.20
H 4.34 -2.09 1.97
H 3.47 0.22 1.82
H 0.44 -0.56 0.79
H -0.70 -1.25 -1.39